# Isomers (computed, gas phase, 298.15 K)

## C11H23NO2 (±0.2 kcal/mol)

| isomer | ΔH relative to the lowest isomer listed (kcal/mol) |
| --- | --- |
| CC[C@H]1CC[C@H](OC)[C@H](CN)[C@@H]1OC | 0.9 |
| CC[C@H]1CC[C@H](OC)[C@@H](CN)[C@H]1OC | 0.5 |
| CC[C@H]1CC[C@H](OC)[C@H](CN)[C@H]1OC | 0.4 |
| CC[C@H]1CC[C@H](OC)[C@@H](CN)[C@@H]1OC | 0.0 |

## C15H25N3O3S (±0.9 kcal/mol)

| isomer | ΔH relative to the lowest isomer listed (kcal/mol) |
| --- | --- |
| CO[C@H]1CCC[C@]2(C)C[C@H](C#N)S[C@](N(C)C)([N+](=O)[O-])[C@H]2C1 | 67.5 |
| NCO/N=C(/C=N/[C@]12CCC[C@@H]1CCCO2)[C@@H]1COCSC1 | 38.0 |
| CO[C@H](O[C@H]1CC[C@H]2OCCCC[C@@H]2SC1)n1ccnc1N | 0.0 |

## C12H21NO4 (±0.3 kcal/mol)

| isomer | ΔH relative to the lowest isomer listed (kcal/mol) |
| --- | --- |
| CO[C@H]1CO[C@@H]2[C@H](CNC[C@H]2OC[C@H]2CO2)C1 | 4.6 |
| CO[C@H]1CO[C@H]2[C@H](CNC[C@@H]2OC[C@@H]2CO2)C1 | 2.5 |
| CO[C@H]1CO[C@H]2[C@H](CNC[C@@H]2OC[C@H]2CO2)C1 | 1.1 |
| CO[C@H]1CO[C@H]2[C@H](CNC[C@H]2OC[C@H]2CO2)C1 | 0.0 |